Calculated reaction enthalpies from bond strengths (gas phase, 298.15 K, bond dissociation enthalpies in kcal/mol, ±0.5 kcal/mol)

CC(=O)COC(=O)CS + hydrogen chloride, Cl → CC(=O)C(Cl)OC(=O)CS + hydrogen, [H][H]: ΔH 18.0 kcal/mol
  broken: C-H in CC(=O)COC(=O)CS 90.7, Cl-H in hydrogen chloride, Cl 103.0
  formed: C-Cl in CC(=O)C(Cl)OC(=O)CS 71.6, H-H in hydrogen, [H][H] 104.1

CC(C)CC(=O)OCF + water, O → CC(C)CO + O=COCF: ΔH 19.9 kcal/mol
  broken: C-C in CC(C)CC(=O)OCF 94.5, O-H in water, O 118.6
  formed: C-O in CC(C)CO 94.4, C-H in O=COCF 98.8